Proton affinities (computed, gas phase, 298.15 K, ±0.5 kcal/mol):

COc1nc(CN)co1

ion formed: atom | proton affinity (kcal/mol)
COc1[nH+]c(CN)co1: N | 224.2
COc1nc(C[NH3+])co1: N | 222.0
C[OH+]c1nc(CN)co1: O | 170.1

COc1nc(CO)co1

COc1[nH+]c(CO)co1: N | 220.4
C[OH+]c1nc(CO)co1: O | 170.0

COc1nc(N)co1

COc1[nH+]c(N)co1: N | 219.0
COc1nc([NH3+])co1: N | 206.5
C[OH+]c1nc(N)co1: O | 171.8

COc1nc(O)co1

COc1[nH+]c(O)co1: N | 213.9
COc1nc([OH2+])co1: O | 170.8
C[OH+]c1nc(O)co1: O | 167.0

COc1nc(SC)co1

COc1[nH+]c(SC)co1: N | 218.5
COc1nc([SH+]C)co1: S | 198.8
C[OH+]c1nc(SC)co1: O | 169.6

CSc1coc(Br)n1

CSc1coc(Br)[nH+]1: N | 211.0
C[SH+]c1coc(Br)n1: S | 194.4